**Calculated enthalpies of isomers (gas phase, 298.15 K)**

C12H17N3OS2 (±1.2 kJ/mol):

| isomer | ΔH relative to the lowest isomer listed (kJ/mol) |
| --- | --- |
| c1cc(NC[C@]23CCC[C@H]2[C@H]2CNS[C@@H]2S3)on1 | 35.8 |
| c1cc(NC[C@]23CCC[C@H]2[C@@H]2CNS[C@H]2S3)on1 | 30.5 |
| c1cc(NC[C@]23CCC[C@H]2[C@H]2CNS[C@H]2S3)on1 | 11.6 |
| c1cc(NC[C@]23CCC[C@H]2[C@@H]2CNS[C@@H]2S3)on1 | 0.0 |

C9H13BN2O3 (±1 kJ/mol):

| isomer | ΔH relative to the lowest isomer listed (kJ/mol) |
| --- | --- |
| CO/C(=C(\C)B(O)O)c1nnccc1C | 12.6 |
| CO/C(=C(/C)B(O)O)c1nnccc1C | 0.0 |

C10H9F3O (±3 kJ/mol):

| isomer | ΔH relative to the lowest isomer listed (kJ/mol) |
| --- | --- |
| CC#C/C=C/C=C/C=C\OC(F)(F)F | 313.7 |
| FC(F)(F)[C@H]1O[C@@H]1Cc1ccccc1 | 135.1 |
| O[C@H](/C=C/c1ccc(F)cc1)C(F)F | 124.6 |
| FC(F)(F)Oc1ccc(C2CC2)cc1 | 118.7 |
| OC/C=C/c1ccc(C(F)(F)F)cc1 | 88.8 |
| CC(=O)c1cccc(CC(F)(F)F)c1 | 0.0 |

C13H16 (±1 kJ/mol):

| isomer | ΔH relative to the lowest isomer listed (kJ/mol) |
| --- | --- |
| c1ccc([C@H]2CC[C@H]2C2CC2)cc1 | 6.7 |
| c1ccc([C@H]2CC[C@@H]2C2CC2)cc1 | 0.0 |

C4H7NO2 (±0.7 kJ/mol):

| isomer | ΔH relative to the lowest isomer listed (kJ/mol) |
| --- | --- |
| CCC(=O)/N=C/O | 14.7 |
| CCC(=O)/N=C\O | 0.0 |

C11H12FNO (±1 kJ/mol):

| isomer | ΔH relative to the lowest isomer listed (kJ/mol) |
| --- | --- |
| Cc1ccc(/C=N\C(=O)CCF)cc1 | 10.5 |
| Cc1ccc(/C=N/C(=O)CCF)cc1 | 0.0 |

C10H12O2S (±1 kJ/mol):

| isomer | ΔH relative to the lowest isomer listed (kJ/mol) |
| --- | --- |
| CC#C[C@@H]1C=C[C@@H](S(C)(=O)=O)C=C1 | 3.0 |
| CC#C[C@@H]1C=C[C@H](S(C)(=O)=O)C=C1 | 0.0 |

C12H18N2O3S (±3 kJ/mol):

| isomer | ΔH relative to the lowest isomer listed (kJ/mol) |
| --- | --- |
| CC(=O)NCNS(=O)(=O)c1cccc(C(C)C)c1 | 5.2 |
| CC(C)(C)CNS(=O)(=O)c1cccc(C(N)=O)c1 | 0.0 |